Deprotonation enthalpies, calculated (gas phase, 298.15 K, ±0.5 kcal/mol)

**CC(C)COS(C)(=O)=O**

ion formed: atom, deprotonation enthalpy (kcal/mol)
- [CH2-]S(=O)(=O)OCC(C)C: C, 363.3

**CCCOS(C)(=O)=O**

- [CH2-]S(=O)(=O)OCCC: C, 363.5

**COCCOS(C)(=O)=O**

- [CH2-]S(=O)(=O)OCCOC: C, 363.7